Geometry, calculated (isolated molecules, Å, at the energy minimum)

O=C(C/C(=N\O)c1nnn[nH]1)c1cc2c(nn1)NCC2, C10H10N8O2:

30
C10H10N8O2
H -3.5655 -0.9547 3.4958
C -0.4895 -0.8394 2.6738
N -2.4054 -0.7814 1.1701
N -1.5607 -0.5376 0.1574
C -0.2575 -0.4494 0.3729
N 2.4636 3.5873 -3.8875
H -0.0021 -2.1019 4.3215
N 2.2855 2.2751 -4.0996
C 0.5867 -0.1620 -0.8201
C -0.1356 0.1105 -2.1263
H 0.3911 -0.4064 4.6197
H 1.3414 -2.1136 -4.5957
N 1.6293 3.9183 -2.9614
C -1.7620 -0.8679 4.6691
O 1.7958 -0.1396 -0.7318
H 2.8275 1.7666 -4.7758
N 1.3545 -0.3411 -4.0561
N -2.5877 -1.1917 3.5011
H -0.7223 -0.7632 -2.3991
H -1.9085 0.1715 4.9753
N 0.8998 2.8447 -2.5555
O 0.8881 -1.6385 -3.8956
C 0.8438 0.4578 -3.1953
H -0.8274 0.9365 -1.9668
C 0.3564 -0.5953 1.6386
H 1.4288 -0.4988 1.7280
C 1.3253 1.8314 -3.2781
H -2.0020 -1.5182 5.5052
C -0.3253 -1.0741 4.1489
C -1.8660 -0.9247 2.3676

Rotational constants (GHz): 0.802, 0.152, 0.141

O=C(C/C(=N/c1ccnc(Cl)n1)c1nnc[nH]1)c1nnon1, C10H6ClN9O2:

28
C10H6ClN9O2
C 2.2804 2.5045 0.4606
N 0.7518 2.3771 -1.3585
O -1.3441 -5.4342 0.9022
C 0.4680 -0.4017 -0.3084
H -3.6548 1.3492 -1.3434
C 2.3224 3.8695 0.2710
N -1.6137 -5.1583 2.2662
N -1.8707 -0.9921 -0.1059
H 2.8555 2.0053 1.2235
N 1.4730 0.3883 -0.2639
N -1.5673 0.9644 -1.0410
C 1.4557 1.7705 -0.3963
N 1.6295 4.4924 -0.6962
O 0.3445 -1.5893 2.2840
Cl -0.0562 4.4517 -2.6700
N -0.6582 -4.3998 0.3953
N -3.0983 -0.4738 -0.4036
H -1.0641 1.7301 -1.4752
H 1.8109 -2.0165 -0.0464
C -0.9601 -0.1158 -0.4862
H 2.9346 4.5037 0.8970
C 0.7329 -1.8644 -0.0655
C 0.8906 3.6976 -1.4389
C -2.8893 0.6922 -0.9717
H 0.2844 -2.4785 -0.8424
N -1.1170 -4.0467 2.5348
C 0.1848 -2.2606 1.2969
C -0.5251 -3.5647 1.3821

Rotational constants (GHz): 0.650, 0.128, 0.114

O=C(C/C(=N/c1ccsc1)c1nn[nH]n1)c1cc[nH]c1, C12H10N6OS:

30
C12H10N6OS
H -4.8001 2.7045 -2.6579
C 1.4761 -1.5292 3.5342
C -0.1206 0.5448 -0.7429
C 0.6236 -0.5203 1.3972
N 2.6402 -1.5226 4.2307
C 1.6586 -0.7563 2.4050
N -1.5555 -2.1824 -2.3785
H 1.2935 1.3580 0.6050
N -0.3182 -2.6352 -2.2993
C -1.6380 1.9221 -1.8593
H -2.2971 -2.7220 -2.7918
N -1.7484 -0.9798 -1.8765
H 4.5691 -0.6358 3.9790
H 2.7936 -2.0077 5.0946
H -0.4800 1.8061 -3.7213
H 0.6059 -2.0646 3.8674
C -2.9862 2.2260 -1.5172
H 3.4815 0.3640 1.7150
S -2.8414 2.3575 -4.0649
C -0.5233 -0.6871 -1.4559
C 3.0009 -0.2698 2.4396
H -3.3529 2.2425 -0.5032
C 3.5802 -0.7612 3.5780
C -3.7512 2.4654 -2.6203
C -1.4115 1.9705 -3.2069
C 1.0059 0.3759 0.2310
H 1.8693 -0.0686 -0.2699
O -0.4904 -1.0040 1.4812
N -0.6408 1.6983 -0.8893
N 0.3573 -1.6893 -1.7029

Rotational constants (GHz): 0.717, 0.153, 0.138

O=C(CC(=O)N[C@@H]1CC[C@@H]2CCC[C@H]2CCN1)Nc1cnsc1, C16H24N4O2S:

47
C16H24N4O2S
H -0.7856 3.0655 -1.0899
H 3.7762 -0.0930 1.8686
H -3.2383 -1.2508 -5.6595
N 2.4114 -0.3382 4.3544
O 1.3021 -1.2216 1.9998
H -0.4208 0.2893 -3.6077
H 0.3659 1.8999 -1.7009
S 2.4582 -0.1377 8.2228
C -0.2003 0.0586 -0.0023
H 0.7579 -0.2170 -1.8964
C -1.5438 1.8682 -2.6914
H -1.2465 2.6402 -3.4080
C -2.9120 -1.4913 -3.4985
C 2.9642 0.6907 3.6662
C 0.1915 -0.8193 -1.1829
H -1.4236 -2.2371 -1.1914
C -2.0379 -0.6668 -2.5238
N -1.0870 1.1336 -0.3544
C -0.6892 2.0359 -1.4383
H -2.5856 2.0663 -2.4235
C -2.2506 0.4569 -4.6851
C 2.3354 -0.4202 5.7448
H 0.8880 -1.5633 -0.7929
H 1.4011 1.4431 0.3370
H -3.9667 -1.2566 -3.3462
C -1.4688 0.5056 -3.3681
H -1.3568 1.6446 0.4715
H -2.6561 -0.2547 -1.7291
H 3.3842 1.3629 6.4963
C -0.9522 -1.5401 -1.8895
H 1.9548 -1.0495 3.7925
C 1.6771 -1.5030 6.3892
H -3.2093 0.9700 -4.5603
H -1.5608 -1.5178 -5.1911
O 3.4915 1.6601 4.1805
C -2.4940 -1.0320 -4.8953
C 2.8402 0.4538 6.6753
H -2.7940 -2.5646 -3.3459
N 1.6655 -1.4808 7.7048
H 1.1972 -2.3228 5.8713
C 2.9296 0.5368 2.1493
H 3.0943 1.5276 1.7341
C 1.6827 -0.1236 1.5977
H -0.6906 -0.5575 0.7510
H -1.7192 0.9409 -5.5046
H -0.5055 -2.1550 -2.6776
N 1.0261 0.5639 0.6478

Rotational constants (GHz): 0.730, 0.071, 0.068